Electron affinities of radicals, calculated (isolated molecules, 298.15 K, ±2 kJ/mol):

radical: anion; electron affinity (kJ/mol)
- [NH]CC1NC(=O)NC1=O: [NH-]CC1NC(=O)NC1=O; 174.6
- NC[C]1NC(=O)NC1=O: NC[c-]1[nH]c(=O)[nH]c1=O; 166.2
- NCC1[N]C(=O)NC1=O: NCC1[N-]C(=O)NC1=O; 326.8
- NCC1NC(=O)[N]C1=O: NCC1NC(=O)[N-]C1=O; 398.6